Calculated positions (Å), displacements from the relaxed shape (Å), forces (eV/Å, ±0.009) and work on the way back, half of force times distance (eV), distorted molecules. Atoms in the order of the SMILES, hydrogens last

**C=CO[C@H](C=C)/C=C\C1CC1**

25
positions, displacements, forces, work
C -1.998 1.075 2.148 0.142 0.056 -0.045 -1.825 4.523 8.735 0.199
C -2.264 0.047 1.608 -0.107 0.161 0.116 1.873 -8.246 -10.098 1.350
O -1.725 -0.358 0.228 0.018 -0.034 0.009 -1.588 2.498 0.920 0.053
C -1.390 0.858 -0.604 -0.116 0.038 -0.094 2.610 1.844 10.897 0.629
C -1.442 0.549 -1.855 -0.107 0.136 0.101 1.972 -4.230 -14.538 1.127
C -0.380 0.547 -2.831 -0.046 0.049 -0.002 -3.894 0.463 5.136 -0.096
C 0.107 1.349 -0.069 0.036 0.035 -0.023 -4.000 3.509 -0.095 0.010
C 1.077 0.537 0.275 -0.060 -0.017 0.053 0.028 0.014 -1.011 0.028
C 1.166 -0.894 0.170 -0.070 0.014 0.050 2.059 0.811 -1.239 0.097
C 2.582 -1.560 -0.252 0.014 -0.064 0.035 1.098 10.437 5.937 0.222
C 1.930 -1.563 1.135 -0.170 0.067 0.007 3.472 -3.101 2.975 0.389
H -1.735 1.982 1.885 0.006 0.033 0.066 1.642 3.886 -1.394 -0.023
H -2.508 0.919 3.159 0.023 -0.083 -0.038 1.016 1.192 -0.749 0.024
H -2.535 -0.872 1.913 0.002 0.162 0.001 -1.446 -2.462 1.660 0.200
H -2.050 1.687 -0.335 -0.043 0.066 0.022 -0.303 -0.185 0.238 -0.003
H -2.263 0.016 -2.461 0.039 -0.021 -0.191 0.233 1.011 2.101 0.207
H -0.477 0.063 -3.721 -0.001 -0.137 0.137 -0.603 -0.868 -2.362 0.102
H 0.536 0.887 -2.540 -0.104 0.024 -0.005 2.404 0.946 0.523 0.115
H 0.103 2.578 0.215 -0.061 0.191 0.149 0.479 -3.548 -1.098 0.435
H 1.995 0.995 0.461 -0.046 -0.063 -0.094 1.410 0.726 0.996 0.102
H 0.451 -1.472 -0.217 0.096 -0.043 0.000 -3.143 -1.401 -1.473 0.121
H 3.445 -0.753 -0.410 0.074 0.051 0.081 -2.021 -2.123 0.214 0.120
H 2.515 -2.298 -0.807 -0.033 0.074 0.110 -0.468 -6.780 -5.005 0.518
H 1.745 -2.630 1.473 -0.018 -0.032 0.005 -0.434 1.594 -0.296 0.022
H 2.451 -0.986 1.943 -0.135 0.039 0.064 -0.571 -0.509 -0.976 0.003

Sum of the work: 5.950 eV. Energy above the relaxed shape: 5.926 eV

**N=C(Cc1ccc(N)cc1)OCN**

26
positions, displacements, forces, work
N 1.231 1.111 0.906 0.000 0.000 0.000 0.007 0.013 0.007 0.000
C 0.156 0.866 1.536 0.000 0.000 0.000 -0.008 0.018 0.041 0.000
C -1.054 0.098 1.055 0.000 0.000 0.000 0.002 0.016 0.002 0.000
C -0.921 -0.420 -0.346 0.000 0.000 0.000 0.005 0.004 -0.020 0.000
C -0.354 -1.668 -0.600 0.000 0.000 0.000 0.015 -0.037 0.009 0.000
C -0.186 -2.134 -1.897 0.000 0.000 0.000 0.001 -0.004 0.019 0.000
C -0.580 -1.354 -2.985 0.000 0.000 0.000 0.000 -0.002 0.003 0.000
N -0.471 -1.844 -4.288 0.000 0.000 0.000 0.013 0.008 -0.029 0.000
C -1.149 -0.103 -2.740 0.000 0.000 0.000 0.002 -0.004 0.006 0.000
C -1.312 0.352 -1.439 0.000 0.000 0.000 -0.003 -0.019 0.011 0.000
O -0.037 1.290 2.798 0.000 0.000 0.000 -0.136 -0.111 -0.005 0.000
C 1.047 2.068 3.373 0.000 0.000 0.000 -1.386 -4.457 4.029 0.000
N 2.217 1.333 3.697 0.000 0.000 0.000 0.022 -0.090 0.110 0.000
H 1.171 0.717 -0.029 0.000 0.000 0.000 0.007 0.006 -0.002 0.000
H -1.917 0.759 1.146 0.000 0.000 0.000 0.005 -0.003 -0.001 0.000
H -1.219 -0.719 1.759 0.000 0.000 0.000 0.000 -0.003 0.005 0.000
H -0.038 -2.289 0.229 0.000 0.000 0.000 -0.010 0.019 -0.021 0.000
H 0.248 -3.111 -2.069 0.000 0.000 0.000 -0.005 0.013 0.004 0.000
H 0.252 -2.532 -4.412 0.000 0.000 0.000 -0.010 0.006 0.003 0.000
H -0.419 -1.129 -4.995 0.000 0.000 0.000 -0.003 -0.012 0.009 0.000
H -1.470 0.510 -3.571 0.000 0.000 0.000 0.001 0.003 -0.006 0.000
H -1.753 1.326 -1.271 0.000 0.000 0.000 -0.005 0.018 0.001 0.000
H 0.603 2.485 4.271 0.000 0.000 0.000 -0.016 -0.058 0.053 0.000
H 1.269 2.759 2.750 -0.030 -0.094 0.084 1.487 4.667 -4.224 0.419
H 2.021 0.584 4.344 0.000 0.000 0.000 0.024 0.001 -0.002 0.000
H 2.633 0.956 2.858 0.000 0.000 0.000 -0.008 0.010 -0.002 0.000

Sum of the work: 0.419 eV. Energy above the relaxed shape: 0.369 eV

**C#CCc1cc([N+](=O)[O-])[nH]n1**

16
positions, displacements, forces, work
C 2.404 0.411 2.519 0.000 0.000 0.000 -0.029 -0.023 -0.016 0.000
C 1.574 -0.348 2.086 0.000 0.000 0.000 0.017 0.007 0.013 0.000
C 0.571 -1.257 1.540 0.000 0.000 0.000 -0.063 -0.113 0.065 0.000
C -0.152 -0.675 0.362 0.000 0.000 0.000 1.226 1.695 -0.409 0.000
C 0.264 0.554 -0.371 0.097 0.083 0.016 -9.743 -7.941 -1.951 0.818
C -0.819 0.502 -1.343 0.000 0.000 0.000 2.348 0.958 1.334 0.000
N -1.072 1.423 -2.409 0.000 0.000 0.000 -0.105 -0.049 -0.047 0.000
O -2.056 1.196 -3.106 0.000 0.000 0.000 -0.079 0.012 -0.092 0.000
O -0.298 2.355 -2.542 0.000 0.000 0.000 -0.014 0.000 -0.014 0.000
N -1.635 -0.548 -1.148 0.000 0.000 0.000 0.566 0.486 0.089 0.000
N -1.246 -1.284 -0.105 0.000 0.000 0.000 0.617 0.434 0.185 0.000
H 3.135 1.073 2.912 0.000 0.000 0.000 0.003 0.004 0.000 0.000
H -0.156 -1.513 2.311 0.000 0.000 0.000 0.011 -0.017 0.025 0.000
H 1.054 -2.188 1.242 0.000 0.000 0.000 0.004 -0.014 0.008 0.000
H 0.977 1.162 -0.252 0.000 0.000 0.000 5.232 4.500 0.854 0.000
H -2.452 -0.781 -1.685 0.000 0.000 0.000 0.007 0.062 -0.047 0.000

Sum of the work: 0.818 eV. Energy above the relaxed shape: 0.784 eV

**C=C(CO/C=C/OC)B(O)O**

22
positions, displacements, forces, work
C 0.388 -0.184 2.595 0.025 0.024 -0.027 -0.243 0.044 0.434 0.008
C -0.576 -0.407 1.682 0.012 0.006 -0.022 0.388 -0.734 0.940 0.010
C -0.486 -1.607 0.808 -0.012 -0.044 0.069 -0.031 0.713 -2.687 0.108
O -0.795 -1.188 -0.645 -0.055 -0.023 -0.031 0.516 0.042 0.780 0.027
C 0.185 -0.334 -1.188 -0.076 0.039 -0.045 0.625 -1.283 -0.699 0.033
C 0.732 -0.646 -2.406 0.047 -0.016 -0.023 0.175 4.053 4.457 0.080
O 1.598 0.044 -3.143 0.011 -0.037 -0.046 0.443 1.412 1.160 0.050
C 2.126 1.158 -2.385 -0.023 -0.034 0.040 0.826 1.683 -5.005 0.138
B -1.844 0.469 1.645 0.003 -0.056 0.033 -2.129 0.670 -3.078 0.073
O -2.124 1.343 2.616 -0.013 -0.032 -0.026 -1.473 1.528 0.815 0.025
O -2.712 0.488 0.484 -0.042 -0.028 -0.045 1.996 -1.156 1.312 0.055
H 1.263 -0.849 2.663 0.016 -0.016 -0.015 -0.354 0.512 0.038 0.007
H 0.228 0.607 3.355 -0.042 0.019 0.007 0.424 -0.533 -0.637 0.016
H 0.517 -2.012 0.721 0.006 0.022 -0.072 0.092 -0.235 0.447 0.018
H -1.232 -2.393 0.988 0.002 -0.078 0.035 0.236 0.392 0.067 0.014
H 0.552 0.431 -0.545 -0.060 -0.006 -0.024 0.011 0.527 0.367 0.006
H 0.319 -1.380 -2.860 0.032 0.085 0.080 -2.351 -5.006 -3.227 0.379
H 2.912 1.593 -3.147 0.071 -0.060 -0.026 -1.733 -0.354 1.588 0.072
H 1.403 1.915 -2.054 0.031 0.007 0.092 -0.158 -0.372 -0.534 0.028
H 2.675 0.863 -1.591 -0.008 -0.009 -0.062 1.552 -1.409 2.727 0.084
H -2.933 1.919 2.470 -0.052 0.002 0.013 1.650 -1.354 0.016 0.044
H -2.330 -0.154 -0.175 -0.007 -0.089 -0.015 -0.463 0.860 0.720 0.042

Sum of the work: 1.320 eV. Energy above the relaxed shape: 1.315 eV

**O=[N+]([O-])C/C(O)=C\c1ccco1**

19
positions, displacements, forces, work
O 2.096 0.226 -2.682 -0.018 0.104 -0.013 -0.378 -0.658 1.988 0.044
N 2.461 0.067 -1.495 -0.070 -0.016 0.035 2.322 1.466 -2.533 0.137
O 3.506 0.625 -1.099 -0.088 0.052 0.053 -0.286 -0.530 -0.143 0.005
C 1.766 -0.745 -0.557 0.061 -0.124 -0.067 -8.625 5.149 -1.236 0.541
C 1.294 0.354 0.727 -0.095 0.050 0.084 16.326 -5.958 -9.203 1.311
O 2.454 0.720 1.168 -0.002 -0.076 -0.161 0.352 2.150 5.176 0.499
C 0.185 0.502 1.031 0.030 -0.112 -0.042 -14.701 6.386 8.641 0.760
C -1.160 0.244 0.680 -0.026 0.060 0.089 -2.494 -1.718 -3.350 0.168
C -2.554 0.589 0.939 -0.175 0.035 -0.064 7.884 3.952 5.764 0.805
C -3.311 -0.173 0.215 0.000 -0.011 0.026 -2.986 -3.663 -3.207 0.022
C -2.505 -1.026 -0.549 0.063 -0.111 0.106 -2.074 0.622 -2.086 0.210
O -1.232 -0.672 -0.428 0.006 0.049 -0.001 0.096 0.192 2.107 -0.004
H 2.262 -1.498 -0.170 -0.073 -0.056 -0.022 2.523 -3.528 1.625 0.011
H 0.673 -0.881 -1.015 -0.147 0.102 -0.024 2.970 -0.796 0.670 0.267
H 3.313 0.877 0.781 0.098 0.070 0.051 -0.757 -0.486 -1.622 0.095
H 0.091 1.280 1.969 -0.019 -0.001 0.045 0.462 -1.615 -1.882 0.046
H -2.656 1.276 1.861 -0.059 0.021 0.072 -0.683 -1.125 -1.940 0.062
H -4.374 -0.088 0.234 0.010 0.033 0.007 -0.417 -0.506 -0.252 0.011
H -2.782 -1.630 -1.463 0.029 -0.022 -0.024 0.466 0.667 1.485 0.018

Sum of the work: 5.008 eV. Energy above the relaxed shape: 5.129 eV